Computed bond lengths and angles (gas phase, atoms numbered as in the SMILES, hydrogens last)

CC[C@H]1C[C@H]2[C@H]([C@@H](N)CC2(Cl)Cl)[C@H](C(C)C)CN1:

bond: length (Å)
- C1-C2: 1.524
- C2-C3: 1.530
- C3-C4: 1.524
- C4-C5: 1.529
- C5-C6: 1.547
- C6-C7: 1.548
- C7-N8: 1.456
- C7-C9: 1.554
- C9-C10: 1.526
- C10-Cl11: 1.782
- C10-Cl12: 1.799
- C6-C13: 1.532
- C13-C14: 1.546
- C14-C15: 1.527
- C14-C16: 1.528
- C13-C17: 1.539
- C17-N18: 1.462
- N18-C3: 1.467
- C10-C5: 1.542

angle: value (degrees)
- C1-C2-C3: 112.8
- C2-C3-C4: 114.9
- C2-C3-N18: 115.5
- C4-C3-N18: 108.6
- C3-C4-C5: 116.6
- C4-C5-C6: 118.8
- C4-C5-C10: 109.6
- C6-C5-C10: 99.1
- C5-C6-C7: 106.6
- C5-C6-C13: 119.3
- C7-C6-C13: 119.3
- C6-C7-N8: 113.1
- C6-C7-C9: 103.8
- N8-C7-C9: 115.5

NS(=O)(=O)C(F)(F)c1cc[nH]c1:

bond: length (Å)
- N1-S2: 1.625
- S2=O3: 1.421
- S2=O4: 1.421
- S2-C5: 1.836
- C5-F6: 1.356
- C5-F7: 1.357
- C5-C8: 1.470
- C8:C9: 1.422
- C9:C10: 1.369
- C10:N11: 1.372
- N11:C12: 1.360
- C12:C8: 1.374

angle: value (degrees)
- N1-S2-O3: 107.5
- N1-S2-O4: 107.6
- N1-S2-C5: 104.6
- O3-S2-O4: 123.1
- O3-S2-C5: 106.4
- O4-S2-C5: 106.2
- S2-C5-F6: 106.3
- S2-C5-F7: 106.0
- S2-C5-C8: 112.8
- F6-C5-F7: 107.2
- F6-C5-C8: 111.9
- F7-C5-C8: 112.3
- C5-C8-C9: 126.7
- C5-C8-C12: 125.1

Nc1c(C(F)F)oc(F)c1Br:

bond: length (Å)
- N1-C2: 1.377
- C2:C3: 1.361
- C3-C4: 1.474
- C4-F5: 1.361
- C4-F6: 1.363
- C3:O7: 1.388
- O7:C8: 1.328
- C8-F9: 1.304
- C8:C10: 1.349
- C10-Br11: 1.855
- C10:C2: 1.440

angle: value (degrees)
- N1-C2-C3: 130.4
- N1-C2-C10: 124.0
- C3-C2-C10: 105.4
- C2-C3-C4: 133.7
- C2-C3-O7: 110.5
- C4-C3-O7: 115.8
- C3-C4-F5: 108.2
- C3-C4-F6: 111.7
- F5-C4-F6: 106.8
- C3-O7-C8: 105.6
- O7-C8-F9: 115.9
- O7-C8-C10: 112.9
- F9-C8-C10: 131.2
- C8-C10-Br11: 128.0

O=C(NC1CCCCCC1)C1CCCC1:

bond: length (Å)
- O1=C2: 1.223
- C2-N3: 1.357
- N3-C4: 1.455
- C4-C5: 1.530
- C5-C6: 1.528
- C6-C7: 1.529
- C7-C8: 1.530
- C8-C9: 1.530
- C9-C10: 1.527
- C2-C11: 1.515
- C11-C12: 1.544
- C12-C13: 1.529
- C13-C14: 1.525
- C14-C15: 1.528
- C10-C4: 1.523
- C15-C11: 1.556

angle: value (degrees)
- O1-C2-N3: 122.2
- O1-C2-C11: 122.2
- N3-C2-C11: 115.6
- C2-N3-C4: 122.4
- N3-C4-C5: 110.6
- N3-C4-C10: 107.6
- C5-C4-C10: 115.6
- C4-C5-C6: 112.7
- C5-C6-C7: 115.2
- C6-C7-C8: 115.3
- C7-C8-C9: 115.2
- C8-C9-C10: 113.3
- C9-C10-C4: 116.2
- C2-C11-C12: 111.8